A relaxed molecule, computed positions (Å). Atoms in the order of the SMILES, hydrogens last

NC(=O)/C=C(/C(N)=O)C1CC1

Bonds of each atom but hydrogen, with their lengths:
N1: C2 1.363, H12 1.003, H13 1.000
C2: N1 1.363, O3 1.217, C4 1.489
O3: C2 1.217
C4: C2 1.489, C5 1.339, H14 1.084
C5: C4 1.339, C6 1.512, C9 1.487
C6: C5 1.512, N7 1.356, O8 1.218
N7: C6 1.356, H15 1.001, H16 1.003
O8: C6 1.218
C9: C5 1.487, C10 1.515, C11 1.493, H17 1.082
C10: C9 1.515, C11 1.500, H18 1.081, H19 1.080
C11: C9 1.493, C10 1.500, H20 1.079, H21 1.079

Double bonds: C2=O3, C4=C5, C6=O8

C4=C5 E: C2 and C6 on opposite sides

21
NC(=O)/C=C(/C(N)=O)C1CC1
N -1.130 3.134 0.778
C -1.285 1.817 0.465
O -2.173 1.136 0.943
C -0.285 1.320 -0.520
C 0.101 0.045 -0.653
C 1.045 -0.222 -1.804
N 1.269 -1.533 -2.069
O 1.535 0.672 -2.471
C -0.354 -1.080 0.207
C 0.662 -1.907 0.968
C -0.272 -0.985 1.695
H -1.791 3.555 1.404
H -0.417 3.696 0.358
H 0.154 2.038 -1.203
H 0.971 -2.244 -1.431
H 1.917 -1.756 -2.802
H -1.211 -1.619 -0.176
H 1.698 -1.606 0.900
H 0.499 -2.972 1.045
H -1.085 -1.409 2.263
H 0.148 -0.081 2.107